Acidities, computed (isolated molecules, 298.15 K, ±0.5 kcal/mol)

**CC(C)NC(=O)NC(C)(C)C**

ion formed: atom, deprotonation enthalpy (kcal/mol)
- CC(C)[N-]C(=O)NC(C)(C)C: N, 358.7
- CC(C)NC(=O)[N-]C(C)(C)C: N, 358.8

**CCNC(=O)NC(=O)O**

- CCNC(=O)NC(=O)[O-]: O, 329.1
- CC[N-]C(=O)NC(=O)O: N, 337.8
- CCNC(=O)[N-]C(=O)O: N, 341.2